Calculated positions (bohr), relaxed molecules. Atoms in no particular order

atom x y z
C1 1.396 -0.141 0.162
C2 -5.245 0.734 -2.293
H3 4.151 -2.432 7.624
C4 2.738 0.506 2.576
H5 -6.393 -0.540 -3.396
O6 4.191 -0.986 6.514
C7 2.845 -1.644 4.445
H8 -3.642 4.587 -2.671
H9 -1.753 -0.767 -3.995
C10 -0.818 0.961 -0.366
H11 1.698 -2.386 -3.239
O12 1.883 -3.690 4.220
C13 -3.868 2.806 -3.641
H14 -1.571 2.297 1.002
C15 -2.413 0.577 -2.611
H16 4.597 -1.310 -2.006
H17 4.689 1.083 2.218
C18 2.721 -2.011 -1.501
H19 2.974 -3.794 -0.503
H20 -4.078 2.947 -5.663
H21 1.834 2.091 3.536
H22 -5.940 1.114 -0.414

SMILES: C/C(=C\C1CC1)CC(=O)O

---

atom x y z
C1 2.056 1.217 -1.433
H2 -3.746 3.149 -2.739
O3 -4.805 1.093 -6.518
H4 3.157 0.353 5.125
O5 -1.049 -0.546 -6.553
H6 -1.460 -1.275 5.529
C7 -1.117 -3.047 4.531
C8 0.214 0.156 0.527
C9 3.842 -1.297 4.095
N10 -2.727 0.710 -5.586
H11 1.132 3.458 -4.821
H12 2.709 -0.308 -2.660
H13 -0.174 1.611 1.952
H14 -3.898 -0.356 0.071
C15 0.411 3.054 -2.940
H16 4.517 -2.695 5.449
C17 -2.174 -0.320 -1.045
H18 5.437 -0.743 2.918
C19 -2.213 1.820 -3.027
H20 3.696 2.132 -0.595
H21 -1.994 -2.130 -2.018
H22 0.240 4.837 -1.921
P23 1.364 -2.719 2.123
H24 -2.867 -3.678 3.652
H25 -0.551 -4.482 5.895

SMILES: CP(C)[C@H]1CC[C@@H]([N+](=O)[O-])C1

---

atom x y z
C1 0.048 -1.388 -0.079
C2 0.290 -1.732 -2.579
H3 0.095 -3.320 3.441
C4 1.916 0.488 5.995
H5 0.472 -0.542 7.013
C6 1.411 -2.313 2.207
H7 -1.857 2.325 0.281
C8 -1.903 -0.016 -3.252
H9 2.867 -3.653 1.623
C10 -1.287 2.327 -4.779
H11 -0.764 1.840 -6.711
H12 -3.956 -0.291 0.479
H13 4.022 0.903 2.676
H14 2.796 2.064 6.945
H15 1.583 -2.833 -3.721
H16 -3.514 -1.011 -4.072
C17 2.578 -0.174 3.658
C18 -2.187 0.387 -0.335
H19 0.292 3.340 -3.926
H20 -2.902 3.604 -4.862

SMILES: C=CCC1=C[C@H](C)C1